Deprotonation enthalpies (computed, gas phase, 298.15 K, ±0.5 kcal/mol):

COC(O)CN1CC1

| ion formed | atom | deprotonation enthalpy (kcal/mol) |
| --- | --- | --- |
| COC([O-])CN1CC1 | O | 364.7 |

O=C(O)CCOC(=O)Cc1ccncc1

| ion formed | atom | deprotonation enthalpy (kcal/mol) |
| --- | --- | --- |
| O=C(O)CCOC(=O)[CH-]c1ccncc1 | C | 331.2 |
| O=C([O-])CCOC(=O)Cc1ccncc1 | O | 335.5 |
| O=C(O)[CH-]COC(=O)Cc1ccncc1 | C | 353.5 |